Acidities (computed, isolated molecules, 298.15 K, from a machine-learned potential, ±0.02 eV)

N#Cc1cccc(C(=O)CC(=O)O)c1:

| ion formed | atom | deprotonation enthalpy (eV) |
| --- | --- | --- |
| N#Cc1cccc(C(=O)[CH-]C(=O)O)c1 | C | 13.814 |
| N#Cc1cccc(C(=O)CC(=O)[O-])c1 | O | 14.190 |

NCc1cccc(OCCO)c1:

| ion formed | atom | deprotonation enthalpy (eV) |
| --- | --- | --- |
| NCc1cccc(OCC[O-])c1 | O | 15.905 |
| [NH-]Cc1cccc(OCCO)c1 | N | 16.772 |

CC(=O)NCSCC(=O)O:

| ion formed | atom | deprotonation enthalpy (eV) |
| --- | --- | --- |
| CC(=O)NCSCC(=O)[O-] | O | 14.098 |
| CC(=O)NCS[CH-]C(=O)O | C | 14.832 |
| CC(=O)[N-]CSCC(=O)O | N | 15.106 |
| [CH2-]C(=O)NCSCC(=O)O | C | 15.454 |

[N-]=[N+]=NC=CO:

| ion formed | atom | deprotonation enthalpy (eV) |
| --- | --- | --- |
| [N-]=[N+]=NC=C[O-] | O | 15.019 |